Deprotonation enthalpies of CS(=O)CSCB(O)O, computed (gas phase, 298.15 K, ±0.02 eV):

ion formed	atom	deprotonation enthalpy (eV)
CS(=O)[CH-]SCB(O)O	C	15.233
CS(=O)CSCB([O-])O	O	15.235
[CH2-]S(=O)CSCB(O)O	C	15.669